Reaction enthalpies from bond strengths (calculated, gas phase, 298.15 K, bond dissociation enthalpies in kJ/mol, from a machine-learned potential, ±3 kJ/mol)

CCCCc1cccc(C(F)(F)F)c1 + Br (hydrogen bromide) → FC(F)(F)c1cccc(Br)c1 + CCCC (butane): ΔH 32.8 kJ/mol
  broken: C-C in CCCCc1cccc(C(F)(F)F)c1 433.9, Br-H in Br (hydrogen bromide) 364.7
  formed: C-Br in FC(F)(F)c1cccc(Br)c1 341.9, C-H in CCCC (butane) 423.9